# Calculated conformers of C[Si](C)(C)/C=C/[C@@H]1CC[C@@H](C(F)(F)F)C1 (gas phase, atoms numbered as in the SMILES, hydrogens last, ±0.1 kcal/mol)

conformer	shape	ΔE (kcal/mol)
1	C1-Si2-C5-C6 123°; C5-C6-C7-C8 -121°; C9-C10-C11-F12 -57°	0.00
2	C1-Si2-C5-C6 119°; C5-C6-C7-C8 -124°; C9-C10-C11-F12 -177°	0.01
3	C1-Si2-C5-C6 -1°; C5-C6-C7-C8 -4°; C9-C10-C11-F12 -177°	0.68